## Conformers (computed, isolated molecules, atoms numbered as in the SMILES, hydrogens last, ±0.4 kJ/mol)

### O=C(O)CCO/C=C/CF

conformer  shape                                                                                   ΔE (kJ/mol)
1          O1-C2-O3-H11 -1°; O1-C2-C4-C5 -26°; C2-C4-C5-O6 -71°; C4-C5-O6-C7 177°; C5-O6-C7-C8 0°  0.0
2          O1-C2-O3-H11 0°; O1-C2-C4-C5 0°; C2-C4-C5-O6 -179°; C4-C5-O6-C7 180°; C5-O6-C7-C8 1°    0.1
3          O1-C2-O3-H11 0°; O1-C2-C4-C5 8°; C2-C4-C5-O6 -180°; C4-C5-O6-C7 78°; C5-O6-C7-C8 4°     4.5
4          O1-C2-O3-H11 0°; O1-C2-C4-C5 29°; C2-C4-C5-O6 71°; C4-C5-O6-C7 79°; C5-O6-C7-C8 3°      5.8
5          O1-C2-O3-H11 0°; O1-C2-C4-C5 -1°; C2-C4-C5-O6 -178°; C4-C5-O6-C7 180°; C5-O6-C7-C8 1°   6.4

### O=C(O)CCO/C=C/F

conformer  shape                                                                                    ΔE (kJ/mol)
1          O1-C2-O3-H10 0°; O1-C2-C4-C5 0°; C2-C4-C5-O6 180°; C4-C5-O6-C7 -180°; C5-O6-C7-C8 0°     0.0
2          O1-C2-O3-H10 0°; O1-C2-C4-C5 -28°; C2-C4-C5-O6 -71°; C4-C5-O6-C7 178°; C5-O6-C7-C8 0°    0.9
3          O1-C2-O3-H10 0°; O1-C2-C4-C5 29°; C2-C4-C5-O6 71°; C4-C5-O6-C7 -165°; C5-O6-C7-C8 -138°  5.1
4          O1-C2-O3-H10 0°; O1-C2-C4-C5 5°; C2-C4-C5-O6 -179°; C4-C5-O6-C7 175°; C5-O6-C7-C8 143°   6.3
5          O1-C2-O3-H10 0°; O1-C2-C4-C5 6°; C2-C4-C5-O6 -179°; C4-C5-O6-C7 80°; C5-O6-C7-C8 2°      7.1

### O=C(O)CCO/C=C/c1ccc(Cl)cc1

conformer  shape                                                                                    ΔE (kJ/mol)
1          O1-C2-O3-H16 0°; O1-C2-C4-C5 -2°; C2-C4-C5-O6 -180°; C4-C5-O6-C7 -178°; C5-O6-C7-C8 -1°  0.0
2          O1-C2-O3-H16 -1°; O1-C2-C4-C5 -29°; C2-C4-C5-O6 -70°; C4-C5-O6-C7 176°; C5-O6-C7-C8 3°   0.7
3          O1-C2-O3-H16 0°; O1-C2-C4-C5 28°; C2-C4-C5-O6 71°; C4-C5-O6-C7 -177°; C5-O6-C7-C8 0°     0.7
4          O1-C2-O3-H16 -1°; O1-C2-C4-C5 134°; C2-C4-C5-O6 -60°; C4-C5-O6-C7 179°; C5-O6-C7-C8 2°   3.2
5          O1-C2-O3-H16 0°; O1-C2-C4-C5 0°; C2-C4-C5-O6 -178°; C4-C5-O6-C7 81°; C5-O6-C7-C8 0°      5.7